## Computed conformers (isolated molecules, atoms numbered as in the SMILES, hydrogens last, ±0.1 kcal/mol)

### COC(=O)[C@@H]1CCC[C@@H](NC(C)=O)C1

conformer,shape,relative energy (kcal/mol)
1,C1-O2-C3-O4 1°; O2-C3-C5-C6 170°; C8-C9-N10-C11 -85°; C9-N10-C11-C12 179°; C3 on C5 axial; N10 on C9 equatorial,0.00
2,C1-O2-C3-O4 0°; O2-C3-C5-C6 -45°; C8-C9-N10-C11 -77°; C9-N10-C11-C12 -179°; C3 on C5 axial; N10 on C9 equatorial,0.04
3,C1-O2-C3-O4 1°; O2-C3-C5-C6 -160°; C8-C9-N10-C11 -79°; C9-N10-C11-C12 -177°; C3 on C5 equatorial; N10 on C9 axial,0.28
4,C1-O2-C3-O4 0°; O2-C3-C5-C6 57°; C8-C9-N10-C11 -77°; C9-N10-C11-C12 -179°; C3 on C5 equatorial; N10 on C9 axial,0.74

### CS(=O)(=O)[C@@H]1O[C@@H]1[C@@H]1CO1

conformer,shape,relative energy (kcal/mol)
1,C1-S2-C5-O6 -65°; O6-C7-C8-C9 175°,0.00
2,C1-S2-C5-O6 -12°; O6-C7-C8-C9 48°,2.01

### CS(=O)(=O)[C@@H]1O[C@@H]1[C@H]1CO1

conformer,shape,relative energy (kcal/mol)
1,C1-S2-C5-O6 -67°; O6-C7-C8-C9 104°,0.00
2,C1-S2-C5-O6 -67°; O6-C7-C8-C9 13°,0.00
3,C1-S2-C5-O6 140°; O6-C7-C8-C9 127°,0.46
4,C1-S2-C5-O6 7°; O6-C7-C8-C9 -125°,1.66

### CS(=O)(=O)[C@@H]1O[C@H]1[C@@H]1CO1

conformer,shape,relative energy (kcal/mol)
1,C1-S2-C5-O6 -64°; O6-C7-C8-C9 128°,0.00
2,C1-S2-C5-O6 -61°; O6-C7-C8-C9 5°,1.28
3,C1-S2-C5-O6 159°; O6-C7-C8-C9 -119°,3.20